**Heats of reaction, calculated (isolated molecules, 298.15 K, from a machine-learned potential, ±3 kJ/mol)**

reaction	ΔH (kJ/mol)	ΔG (kJ/mol)	log10 K
CC(C)(C)C1CCCC(C(N)=O)N1 + methane, C = isobutane, CC(C)C + CC1CCCC(C(N)=O)N1	11	2	-0.3
CC(C)(C)C1CCCC(C(N)=O)N1 + chlorine, ClCl = CC(C)(C)C1NC(C(N)=O)CCC1Cl + hydrogen chloride, Cl	-126	-122	21.3
CC(C)(C)C1CCCC(C(N)=O)N1 + water, O = CC(C)(C)C1CCCC(C(=O)O)N1 + ammonia, N	12	14	-2.5
CC(C)(C)C1CCCC(C(N)=O)N1 + chlorine, ClCl = CC(C)(C)C1CCC(Cl)C(C(N)=O)N1 + hydrogen chloride, Cl	-133	-130	22.7